**Reaction enthalpies from bond strengths (computed, gas phase, 298.15 K, bond dissociation enthalpies in kJ/mol, ±3 kJ/mol)**

C=CCC1CCC=CC1OC(F)(F)F + ClCl -> FC(F)(F)OC1C=CCCC1Cl + C=CCCl; broken C-C in C=CCC1CCC=CC1OC(F)(F)F 315.2, Cl-Cl in ClCl 242.0; formed C-Cl in FC(F)(F)OC1C=CCCC1Cl 353.9, C-Cl in C=CCCl 290.4; ΔH 557.2 - 644.3 = -87.1 kJ/mol

CC#CC1CCC=CC1C(F)(F)F + C -> CC#CC + FC(F)(F)C1C=CCCC1; broken C-C in CC#CC1CCC=CC1C(F)(F)F 512.2, C-H in C 438.0; formed C-C in CC#CC 523.6, C-H in FC(F)(F)C1C=CCCC1 417.3; ΔH 950.2 - 940.9 = 9.3 kJ/mol